Enthalpies of isomers (calculated, isolated molecules, 298.15 K, ±3 kJ/mol)

C8H16N4O2:

isomer: enthalpy above the lowest of these (kJ/mol)
NN/C(=N/O)[C@H]1C[C@@H](N)[C@@H]2CCO[C@@H]21: 160.1
CCOc1nncn1C(C)(C)CNO: 135.6
COCOc1n[nH]c(NCC(C)C)n1: 0.0

C13H14F2N4O2S:

CC(C)(C)c1c(OC(=O)c2ncn(C(F)F)n2)ccnc1S: 0.0
CN(C)c1nc(F)ccc1S(=O)(=O)NCc1ncccc1F: 9.6